# Proton affinities, calculated (gas phase, 298.15 K, ±0.5 kcal/mol)

## C=CC(Br)S(C)=O

ion formed: atom; proton affinity (kcal/mol)
C=CC(Br)S(C)=[OH+]: O; 209.3

## C=CC(C#CC)S(C)=O

C=CC(C#CC)S(C)=[OH+]: O; 215.8

## C=CC(C#N)S(C)=O

C=CC(C#N)S(C)=[OH+]: O; 202.0
C=CC(C#[NH+])S(C)=O: N; 187.2

## C=CC(C(=C)C)S(C)=O

C=CC(C(=C)C)S(C)=[OH+]: O; 215.9